# Bonds broken and formed, calculated (isolated molecules, 298.15 K, bond dissociation enthalpies in kJ/mol, ±1.9 kJ/mol)

N#CCC1NC1O + O -> N#CO + CC1NC1O: ΔH 81 kJ/mol
  broken: C-C in N#CCC1NC1O 494, O-H in O 496
  formed: C-O in N#CO 492, C-H in CC1NC1O 417